# Enthalpies of isomers (calculated, gas phase, 298.15 K)

## C15H20O2 (±3 kJ/mol)

{"isomer": "C=C[C@H](C[C@@H](C=C)c1ccc(OC)cc1)OC", "enthalpy_above_the_lowest_of_these_kj_per_mol": 305}
{"isomer": "COc1ccc([C@H]2CC[C@@H](C(C)C)C2=O)cc1", "enthalpy_above_the_lowest_of_these_kj_per_mol": 123}
{"isomer": "COC(=O)C/C=C/c1cccc(C(C)(C)C)c1", "enthalpy_above_the_lowest_of_these_kj_per_mol": 104}
{"isomer": "CC(C)(C)[C@H]1C[C@H](Cc2ccccc2)OC1=O", "enthalpy_above_the_lowest_of_these_kj_per_mol": 26}
{"isomer": "CC(=O)O[C@@H]1CC[C@@H](Cc2ccccc2)CC1", "enthalpy_above_the_lowest_of_these_kj_per_mol": 19}
{"isomer": "O=C(O)[C@H]1CCC[C@@H](CCc2ccccc2)C1", "enthalpy_above_the_lowest_of_these_kj_per_mol": 0}

## C11H14N2O2 (±3 kJ/mol)

{"isomer": "CN(C)CNC(=O)c1cccc(C=O)c1", "enthalpy_above_the_lowest_of_these_kj_per_mol": 136}
{"isomer": "CCNC(=O)c1cccc(NC(C)=O)c1", "enthalpy_above_the_lowest_of_these_kj_per_mol": 16}
{"isomer": "CCc1cccc(C(=O)NCC(N)=O)c1", "enthalpy_above_the_lowest_of_these_kj_per_mol": 0}

## C9H17NS (±0.9 kJ/mol)

{"isomer": "CN(C)[C@]12CCC[C@@H]1CCS2", "enthalpy_above_the_lowest_of_these_kj_per_mol": 55}
{"isomer": "CN(C)[C@]12CCC[C@H]1CCS2", "enthalpy_above_the_lowest_of_these_kj_per_mol": 0}